Enthalpies of isomers, computed (gas phase, 298.15 K)

C3H6FNS (±0.7 kJ/mol)

isomer: enthalpy above the lowest of these (kJ/mol)
FCC/N=C/S: 0.0
FCC/N=C\S: 1.4

C17H24N4O2 (±1.4 kJ/mol)

O=[N+]([O-])[C@H]1[C@H](Cc2nccnn2)C[C@H]2C[C@H]3CCCCC[C@@H]3[C@H]21: 0.0
O=[N+]([O-])[C@H]1[C@H](Cc2nccnn2)C[C@H]2C[C@@H]3CCCCC[C@H]3[C@@H]21: 31.2
O=[N+]([O-])[C@H]1[C@H](Cc2nccnn2)C[C@H]2C[C@H]3CCCCC[C@@H]3[C@@H]21: 38.2
O=[N+]([O-])[C@H]1[C@H](Cc2nccnn2)C[C@@H]2C[C@H]3CCCCC[C@H]3[C@H]21: 49.3

C13H13N3 (±3 kJ/mol)

CC(C)(C)c1nccc2nc(C#N)ccc12: 0.0
C=C(C)C[C@](N)(C#N)c1ccc(C#N)cc1: 66.3
C=CCC[C@](N)(C#N)c1ccc(C#N)cc1: 79.8
CN(/C=C/c1ccc(C#N)cc1)CCC#N: 87.9
CN(/C=C/CC#N)Cc1ccc(C#N)cc1: 102.0

C11H19N5O4S (±4 kJ/mol)

N[C@H]1O[C@H](Cc2cncnn2)[C@@H](CCO)C[C@H]1S(N)(=O)=O: 0.0
NN[C@H]1[C@H](O)C[C@@H](NO)C[C@@H]1NS(=O)(=O)c1ccncc1: 139.0